**Computed bonds broken and formed (isolated molecules, 298.15 K, bond dissociation enthalpies in kcal/mol, ±0.5 kcal/mol)**

COc1ccc(C)nc1 + OO -> COc1ccc(CO)nc1 + O: ΔH -62.7 kcal/mol
  broken: C-H in COc1ccc(C)nc1 90.0, O-O in OO 50.1
  formed: C-O in COc1ccc(CO)nc1 84.2, H-O in O 118.6

C=COCC=CCC + O -> CCO + C=CCOC=C: ΔH 14.2 kcal/mol
  broken: C-C in C=COCC=CCC 101.0, O-H in O 118.6
  formed: C-O in CCO 93.9, C-H in C=CCOC=C 111.5